A distorted molecule, calculated positions (bohr) and forces (hartree/bohr, ±0.00018). Atoms in the order of the SMILES, hydrogens last

C[Si](C)(C)[C@](N)(O)CC(F)F

Energy above the relaxed shape: 0.3181 hartree

26
positions, forces
C -0.261 3.266 -3.975 -0.0527 -0.1774 0.0207
Si -1.202 1.584 -0.721 0.3031 0.0848 -0.0415
C -3.964 1.338 0.012 -0.3776 -0.0784 0.0405
C -0.022 4.133 1.707 0.0668 0.0188 0.0273
C 1.082 -1.367 -0.159 -0.1918 0.0597 -0.0693
N 3.214 -0.642 -0.881 0.2388 -0.0635 0.0127
O -0.210 -2.987 -2.096 -0.0177 -0.0748 0.1027
C 0.461 -2.375 2.282 0.0900 -0.0295 0.0358
C 1.457 -5.077 2.321 0.0620 0.0736 0.1296
F 4.094 -5.148 2.095 -0.0226 -0.0002 -0.0025
F 1.049 -5.896 4.853 -0.0020 -0.0057 -0.0360
H -1.468 1.872 -5.291 0.0412 0.0292 0.0101
H 1.614 3.525 -4.204 0.0589 -0.0003 -0.0153
H -1.230 4.771 -4.011 -0.0694 0.1209 -0.0011
H -4.980 -0.551 -1.537 0.0298 0.0506 0.0427
H -5.561 2.865 -0.467 0.0442 -0.0251 0.0058
H -4.884 0.623 1.961 0.0350 0.0139 -0.0409
H 2.346 4.497 1.702 -0.0613 -0.0139 -0.0087
H -0.146 3.359 3.740 -0.0079 0.0144 -0.0266
H -0.694 6.217 1.668 0.0009 -0.0380 -0.0004
H 3.988 -0.079 -2.512 -0.0290 0.0133 -0.0102
H 4.650 -2.556 -0.652 -0.0412 0.0697 -0.0046
H -0.186 -2.418 -3.665 0.0111 0.0429 -0.0895
H -1.429 -2.532 2.697 -0.0450 0.0040 0.0061
H 1.559 -1.277 3.790 -0.0198 -0.0161 -0.0199
H 0.753 -6.178 1.038 -0.0440 -0.0728 -0.0674